Bond lengths and angles (computed, gas phase, atoms numbered as in the SMILES, hydrogens last)

**C=C[C@@H](CC(C)=O)OC/C=C/CC#N**

bond,length (Å)
C1=C2,1.331
C2-C3,1.497
C3-C4,1.520
C4-C5,1.520
C5-C6,1.502
C5=O7,1.211
C3-O8,1.426
O8-C9,1.411
C9-C10,1.491
C10=C11,1.329
C11-C12,1.505
C12-C13,1.462
C13#N14,1.156

angle,value (degrees)
C1-C2-C3,123.6
C2-C3-C4,112.2
C2-C3-O8,111.1
C4-C3-O8,105.4
C3-C4-C5,109.2
C4-C5-C6,117.3
C4-C5-O7,120.1
C6-C5-O7,122.6
C3-O8-C9,112.8
O8-C9-C10,110.3
C9-C10-C11,124.3
C10-C11-C12,124.9
C11-C12-C13,113.3
C12-C13-N14,178.7

**C=C[C@@H](CC(C)=O)OC/C=C\N(C)C**

bond,length (Å)
C1=C2,1.331
C2-C3,1.498
C3-C4,1.523
C4-C5,1.519
C5-C6,1.501
C5=O7,1.212
C3-O8,1.423
O8-C9,1.431
C9-C10,1.489
C10=C11,1.343
C11-N12,1.395
N12-C13,1.457
N12-C14,1.450

angle,value (degrees)
C1-C2-C3,123.6
C2-C3-C4,112.0
C2-C3-O8,111.7
C4-C3-O8,105.3
C3-C4-C5,108.8
C4-C5-C6,117.3
C4-C5-O7,120.1
C6-C5-O7,122.5
C3-O8-C9,112.9
O8-C9-C10,110.1
C9-C10-C11,125.2
C10-C11-N12,127.4
C11-N12-C13,117.3
C11-N12-C14,113.9

**C=C[C@@H](CC(C)=O)OC/C=C/Oc1ccccc1**

bond,length (Å)
C1=C2,1.331
C2-C3,1.497
C3-C4,1.520
C4-C5,1.520
C5-C6,1.501
C5=O7,1.211
C3-O8,1.424
O8-C9,1.413
C9-C10,1.491
C10=C11,1.327
C11-O12,1.372
O12-C13,1.371
C13:C14,1.392
C14:C15,1.387
C15:C16,1.393
C16:C17,1.388
C17:C18,1.393
C18:C13,1.390

angle,value (degrees)
C1-C2-C3,123.7
C2-C3-C4,112.2
C2-C3-O8,111.2
C4-C3-O8,105.3
C3-C4-C5,109.1
C4-C5-C6,117.4
C4-C5-O7,120.0
C6-C5-O7,122.6
C3-O8-C9,112.9
O8-C9-C10,109.8
C9-C10-C11,123.3
C10-C11-O12,120.8
C11-O12-C13,116.8
O12-C13-C14,116.4

**C=C[C@@H](CC)OC/C=C/B(O)O**

bond,length (Å)
C1=C2,1.331
C2-C3,1.499
C3-C4,1.520
C4-C5,1.521
C3-O6,1.422
O6-C7,1.407
C7-C8,1.491
C8=C9,1.338
C9-B10,1.553
B10-O11,1.370
B10-O12,1.364

angle,value (degrees)
C1-C2-C3,124.1
C2-C3-C4,111.6
C2-C3-O6,110.9
C4-C3-O6,106.7
C3-C4-C5,112.7
C3-O6-C7,113.2
O6-C7-C8,110.5
C7-C8-C9,125.6
C8-C9-B10,121.7
C9-B10-O11,123.0
C9-B10-O12,119.5
O11-B10-O12,117.5

**C=C[C@@H](CC)OC/C=C\C(=O)O**

bond,length (Å)
C1=C2,1.331
C2-C3,1.498
C3-C4,1.519
C4-C5,1.521
C3-O6,1.425
O6-C7,1.415
C7-C8,1.502
C8=C9,1.338
C9-C10,1.470
C10=O11,1.208
C10-O12,1.351

angle,value (degrees)
C1-C2-C3,124.1
C2-C3-C4,112.4
C2-C3-O6,110.5
C4-C3-O6,106.3
C3-C4-C5,112.9
C3-O6-C7,113.3
O6-C7-C8,110.7
C7-C8-C9,127.4
C8-C9-C10,122.3
C9-C10-O11,126.0
C9-C10-O12,111.6
O11-C10-O12,122.4

**C=C[C@@H](CC)OC/C=C/C(=O)OC**

bond,length (Å)
C1=C2,1.331
C2-C3,1.499
C3-C4,1.519
C4-C5,1.521
C3-O6,1.424
O6-C7,1.406
C7-C8,1.487
C8=C9,1.333
C9-C10,1.476
C10=O11,1.207
C10-O12,1.346
O12-C13,1.430

angle,value (degrees)
C1-C2-C3,124.3
C2-C3-C4,112.3
C2-C3-O6,110.5
C4-C3-O6,106.3
C3-C4-C5,112.8
C3-O6-C7,113.0
O6-C7-C8,110.4
C7-C8-C9,124.8
C8-C9-C10,119.7
C9-C10-O11,126.0
C9-C10-O12,110.9
O11-C10-O12,123.2
C10-O12-C13,114.2